Enthalpies of isomers, calculated (gas phase, 298.15 K):

**C15H25NO2S (±0.013 eV)**

isomer: relative enthalpy (eV)
O=C(O[C@H]1CC[C@H]2CCC[C@H]21)[C@@H]1CCCCSCN1: 0.000
O=C(O[C@H]1CC[C@@H]2CCC[C@@H]21)[C@H]1CCCCSCN1: 0.029
O=C(O[C@H]1CC[C@H]2CCC[C@@H]21)[C@H]1CCCCSCN1: 0.326
O=C(O[C@H]1CC[C@H]2CCC[C@@H]21)[C@@H]1CCCCSCN1: 0.357

**C13H23F3N3OPS (±0.014 eV)**

CP(C)[C@H]1C[C@H](N)[C@@H](/C(=C\[C@@H]2CNCN2)OC(F)(F)F)CS1: 0.000
CP(C)[C@H]1C[C@@H](N)[C@H](/C(=C/[C@H]2CNCN2)OC(F)(F)F)CS1: 0.048
CP(C)[C@H]1C[C@@H](N)[C@H](/C(=C/[C@@H]2CNCN2)OC(F)(F)F)CS1: 0.077
CP(C)[C@H]1C[C@H](N)[C@@H](/C(=C/[C@@H]2CNCN2)OC(F)(F)F)CS1: 0.087

**C12H10N2O (±0.03 eV)**

O=C(Cc1ccncn1)c1ccccc1: 0.000
NC(=O)N1Cc2c1ccc1ccccc21: 0.097
O=C(Cc1ccccc1)c1ccncn1: 0.105

**C10H14O3 (±0.02 eV)**

C=C(C)[C@H]1C(=O)OC[C@@H]1CC(C)=O: 0.000
C=C/C=C(\CC(C)=O)C(=O)CCO: 0.910
CC(=O)[C@H](O)/C=C/C(=O)C1CCC1: 1.311

**C10H18N3OPS (±0.03 eV)**

CP(C)[C@H]1CC[C@@H](NCCO)c2snnc21: 0.000
C[P@](COCC1CNCNC1)c1cnsc1: 0.316

**C8H8O (±0.008 eV)**

C#C/C=C/[C@H]1C[C@@H]1C=O: 0.000
C#C/C=C\[C@H]1C[C@H]1C=O: 0.017
C#C/C=C\[C@H]1C[C@@H]1C=O: 0.071
C#C/C=C/[C@H]1C[C@H]1C=O: 0.096